Computed tautomeric equilibria (isolated molecules, 298.15 K, machine-learned potential, ±2 kJ/mol)

tautomer A: tautomer B | ΔH (A to B) (kJ/mol) | ΔG (A to B) (kJ/mol)
C#CCC(=O)CC=CC(C)C: C#CCC(=O)C=CCC(C)C | -7.8 | -6.7
C#CC=C(O)C=CCC(C)C: C#CCC(=O)C=CCC(C)C | -7.7 | -9.1
C#CCC(O)=CC=CC(C)C: C#CCC(=O)C=CCC(C)C | -31.6 | -30.4
C#CC=C(O)CC=CC(C)C: C#CCC(=O)C=CCC(C)C | -20.9 | -21.3
CN(CC(F)(F)F)C(O)C=N: CN(CC(F)(F)F)C(=O)CN | -79.8 | -84.4
CN(CC(F)(F)F)C(O)=CN: CN(CC(F)(F)F)C(=O)CN | -90.5 | -94.3
ONc1ncn[nH]1: ONc1nnc[nH]1 | 28.0 | 26.7
ON=c1nc[nH][nH]1: ONc1nnc[nH]1 | -42.6 | -45.1
ONc1nc[nH]n1: ONc1nnc[nH]1 | 21.4 | 20.9
C=C(O)NC(N)C(=O)NCCC: CCCNC(=O)C(N)NC(C)=O | -109.5 | -112.5
CCCN=C(O)C(N)N=C(C)O: CCCNC(=O)C(N)NC(C)=O | -98.4 | -104.2
CCCNC(O)=C(N)N=C(C)O: CCCNC(=O)C(N)NC(C)=O | -143.7 | -147.6
CCCNC(O)C(N)=NC(C)=O: CCCNC(=O)C(N)NC(C)=O | -72.3 | -76.9
COC(=O)c1ccc(C(=N)O)nn1: COC(=O)c1ccc(C(N)=O)nn1 | -56.0 | -58.2
C=C(O)NCC(=NO)c1ccccc1: CC(=O)NCC(=NO)c1ccccc1 | -111.6 | -113.2
CC(O)=NCC(=NO)c1ccccc1: CC(=O)NCC(=NO)c1ccccc1 | -61.4 | -62.3
CC(O)=NCC(N=O)c1ccccc1: CC(=O)NCC(=NO)c1ccccc1 | -130.7 | -130.7
CC(=O)NCC(N=O)c1ccccc1: CC(=O)NCC(=NO)c1ccccc1 | -76.8 | -73.6
COCC(O)=Nc1cccc(Cl)c1: COCC(=O)Nc1cccc(Cl)c1 | -60.6 | -62.3
COC=C(O)Nc1cccc(Cl)c1: COCC(=O)Nc1cccc(Cl)c1 | -105.5 | -105.6
CCOc1nc[nH]n1: CCOc1ncn[nH]1 | -5.9 | -6.9
CCOc1nnc[nH]1: CCOc1ncn[nH]1 | -27.1 | -27.1
N#CC(N)C=C(N)O: N#CC(N)CC(N)=O | -99.3 | -101.1
N#CC(N)CC(=N)O: N#CC(N)CC(N)=O | -54.6 | -56.8
N=c1[nH][nH]c(=NN)o1: NNc1nnc(N)o1 | -52.4 | -53.3
N=c1[nH]nc(NN)o1: NNc1nnc(N)o1 | -21.6 | -22.2
NN=c1[nH]nc(N)o1: NNc1nnc(N)o1 | -26.0 | -25.7
C#CCNC(O)=C(C#C)CN: C#CCNC(=O)C(C#C)CN | -57.5 | -60.9
C#CCN=C(O)C(C#C)CN: C#CCNC(=O)C(C#C)CN | -50.5 | -54.7
N=C1C=CC(C=S)C=C1: Nc1ccc(C=S)cc1 | -138.3 | -136.3
N=C1C=CC(=CS)C=C1: Nc1ccc(C=S)cc1 | -80.7 | -78.3